**Calculated deprotonation enthalpies (isolated molecules, 298.15 K, machine-learned potential, ±0.6 kcal/mol)**

CN(C)CNC(=O)c1cccc(C(F)(F)F)c1:

| ion formed | atom | deprotonation enthalpy (kcal/mol) |
| --- | --- | --- |
| CN(C)C[N-]C(=O)c1cccc(C(F)(F)F)c1 | N | 344.2 |

CN(C)CNC(=O)c1cccc(C(N)=O)c1:

| ion formed | atom | deprotonation enthalpy (kcal/mol) |
| --- | --- | --- |
| CN(C)C[N-]C(=O)c1cccc(C(N)=O)c1 | N | 344.8 |
| CN(C)CNC(=O)c1cccc(C([NH-])=O)c1 | N | 347.2 |

CN(C)CNC(=O)c1cccc(C=O)c1:

| ion formed | atom | deprotonation enthalpy (kcal/mol) |
| --- | --- | --- |
| CN(C)C[N-]C(=O)c1cccc(C=O)c1 | N | 344.0 |

CN(C)CNC(=O)c1cccc(CO)c1:

| ion formed | atom | deprotonation enthalpy (kcal/mol) |
| --- | --- | --- |
| CN(C)C[N-]C(=O)c1cccc(CO)c1 | N | 347.9 |
| CN(C)CNC(=O)c1cccc(C[O-])c1 | O | 360.6 |

CN(C)CNC(=O)c1cccc(Cl)c1:

| ion formed | atom | deprotonation enthalpy (kcal/mol) |
| --- | --- | --- |
| CN(C)C[N-]C(=O)c1cccc(Cl)c1 | N | 346.2 |

CN(C)CNC(=O)c1cccc(F)c1:

| ion formed | atom | deprotonation enthalpy (kcal/mol) |
| --- | --- | --- |
| CN(C)C[N-]C(=O)c1cccc(F)c1 | N | 347.1 |

CN(C)CNC(=O)c1cccc(N)c1:

| ion formed | atom | deprotonation enthalpy (kcal/mol) |
| --- | --- | --- |
| CN(C)C[N-]C(=O)c1cccc(N)c1 | N | 352.1 |
| CN(C)CNC(=O)c1cccc([NH-])c1 | N | 359.9 |

CN(C)CNC(=O)c1cccc(O)c1:

| ion formed | atom | deprotonation enthalpy (kcal/mol) |
| --- | --- | --- |
| CN(C)CNC(=O)c1cccc([O-])c1 | O | 342.9 |
| CN(C)C[N-]C(=O)c1cccc(O)c1 | N | 349.1 |

CN(C)CNC(=O)c1cccc(S(C)(=O)=O)c1:

| ion formed | atom | deprotonation enthalpy (kcal/mol) |
| --- | --- | --- |
| CN(C)C[N-]C(=O)c1cccc(S(C)(=O)=O)c1 | N | 342.3 |
| [CH2-]S(=O)(=O)c1cccc(C(=O)NCN(C)C)c1 | C | 357.6 |

CN(C)CNC(=O)c1cccc([N+](=O)[O-])c1:

| ion formed | atom | deprotonation enthalpy (kcal/mol) |
| --- | --- | --- |
| CN(C)C[N-]C(=O)c1cccc([N+](=O)[O-])c1 | N | 341.5 |

CN(C)c1cccc(C(=O)NCC#N)c1:

| ion formed | atom | deprotonation enthalpy (kcal/mol) |
| --- | --- | --- |
| CN(C)c1cccc(C(=O)[N-]CC#N)c1 | N | 339.2 |
| CN(C)c1cccc(C(=O)N[CH-]C#N)c1 | C | 358.2 |

CN(C)c1cccc(C(=O)NCC2CC2)c1:

| ion formed | atom | deprotonation enthalpy (kcal/mol) |
| --- | --- | --- |
| CN(C)c1cccc(C(=O)[N-]CC2CC2)c1 | N | 354.4 |